Reaction energies (computed, isolated molecules, 298.15 K, from a machine-learned potential, ±0.6 kcal/mol)

| reaction | heat of reaction (kcal/mol) | ΔG (kcal/mol) |
| --- | --- | --- |
| CC(S)C1CCCC1 + chlorine, ClCl -> CC(S)C1CCC(Cl)C1 + hydrogen chloride, Cl | -32.2 | -31.2 |
| CC(S)C1CCCC1 + methane, C -> ethane, CC + SCC1CCCC1 | 4.5 | 3.2 |
| CC(S)C1CCCC1 + chlorine, ClCl -> SC(CCl)C1CCCC1 + hydrogen chloride, Cl | -28.8 | -27.7 |
| CC1(C#N)CNCS1 + chlorine, ClCl -> CC1(C#N)CNC(Cl)S1 + hydrogen chloride, Cl | -29.1 | -28.4 |
| CC1(C#N)CNCS1 + hydrogen peroxide, OO -> CC1(C#N)CNCS1=O + water, O | -47.2 | -46.1 |
| CC1(C#N)CNCS1 + methane, C -> hydrogen cyanide, C#N + CC1(C)CNCS1 | 7.1 | 7.0 |
| CC1(C#N)CNCS1 + chlorine, ClCl -> CC1(C#N)SCNC1Cl + hydrogen chloride, Cl | -27.9 | -27.3 |
| CC1(C#N)CNCS1 + water, O -> CC1(C(N)=O)CNCS1 | -20.6 | -9.0 |
| CC1(C#N)NC1Br + water, O -> CC1(C(N)=O)NC1Br | -22.8 | -11.4 |
| CC1(C#N)NC1Br + methane, C -> hydrogen cyanide, C#N + CC1(C)NC1Br | 4.6 | 4.3 |
| CC1(C#N)NC1Br + ammonia, N -> CC1(C#N)NC1N + hydrogen bromide, Br | -1.5 | -1.2 |
| CC1(C#N)NC1Br + chlorine, ClCl -> CC1(C#N)NC1(Cl)Br + hydrogen chloride, Cl | -24.5 | -23.8 |
| CC1(C#N)NC1Br + chlorine, ClCl -> N#CC1(CCl)NC1Br + hydrogen chloride, Cl | -25.2 | -24.6 |
| CC1(C#N)NC1Br + hydrogen chloride, Cl -> CC1(C#N)NC1Cl + hydrogen bromide, Br | 1.2 | 1.2 |